## Calculated bond lengths and angles of O=C/C(=N\O)[C@H]1CC[C@H](B(O)O)CN1 (gas phase, atoms numbered as in the SMILES, hydrogens last)

| bond | length (Å) |
| --- | --- |
| O1=C2 | 1.223 |
| C2-C3 | 1.473 |
| C3=N4 | 1.295 |
| N4-O5 | 1.355 |
| C3-C6 | 1.502 |
| C6-C7 | 1.527 |
| C7-C8 | 1.524 |
| C8-C9 | 1.530 |
| C9-B10 | 1.589 |
| B10-O11 | 1.360 |
| B10-O12 | 1.363 |
| C9-C13 | 1.528 |
| C13-N14 | 1.463 |
| N14-C6 | 1.463 |

| angle | value (degrees) |
| --- | --- |
| O1-C2-C3 | 123.4 |
| C2-C3-N4 | 124.9 |
| C2-C3-C6 | 118.4 |
| N4-C3-C6 | 116.6 |
| C3-N4-O5 | 118.2 |
| C3-C6-C7 | 111.6 |
| C3-C6-N14 | 108.4 |
| C7-C6-N14 | 109.3 |
| C6-C7-C8 | 110.7 |
| C7-C8-C9 | 111.1 |
| C8-C9-B10 | 114.5 |
| C8-C9-C13 | 108.6 |
| B10-C9-C13 | 111.4 |
| C9-B10-O11 | 123.5 |